## Effects of one substituent (calculated, gas phase)

### Length of the C-C bond

{"substituent": "H", "molecule": "O=CC(=O)Cc1ccccc1", "length_of_the_c_c_bond_angstrom": 1.526}
{"substituent": "acetyl", "molecule": "CC(=O)C(=O)C(=O)Cc1ccccc1", "length_of_the_c_c_bond_angstrom": 1.531}
{"substituent": "silyl", "molecule": "O=C([SiH3])C(=O)Cc1ccccc1", "length_of_the_c_c_bond_angstrom": 1.535}
{"substituent": "4-fluorophenyl", "molecule": "O=C(Cc1ccccc1)C(=O)c1ccc(F)cc1", "length_of_the_c_c_bond_angstrom": 1.535}
{"substituent": "trifluoromethyl", "molecule": "O=C(Cc1ccccc1)C(=O)C(F)(F)F", "length_of_the_c_c_bond_angstrom": 1.536}
{"substituent": "2-hydroxyethyl", "molecule": "O=C(CCO)C(=O)Cc1ccccc1", "length_of_the_c_c_bond_angstrom": 1.539}
{"substituent": "hydroxy", "molecule": "O=C(O)C(=O)Cc1ccccc1", "length_of_the_c_c_bond_angstrom": 1.540}
{"substituent": "bromo", "molecule": "O=C(Br)C(=O)Cc1ccccc1", "length_of_the_c_c_bond_angstrom": 1.550}

### Length of the N-S bond

{"substituent": "dimethylamino", "molecule": "CN(C)CNS(=O)(=O)c1cccc(N(C)C)c1", "length_of_the_n_s_bond_angstrom": 1.629}
{"substituent": "methoxy", "molecule": "COCNS(=O)(=O)c1cccc(N(C)C)c1", "length_of_the_n_s_bond_angstrom": 1.629}
{"substituent": "aminomethyl", "molecule": "CN(C)c1cccc(S(=O)(=O)NCCN)c1", "length_of_the_n_s_bond_angstrom": 1.629}
{"substituent": "amino", "molecule": "CN(C)c1cccc(S(=O)(=O)NCN)c1", "length_of_the_n_s_bond_angstrom": 1.634}
{"substituent": "cyclopropyl", "molecule": "CN(C)c1cccc(S(=O)(=O)NCC2CC2)c1", "length_of_the_n_s_bond_angstrom": 1.635}
{"substituent": "H", "molecule": "CNS(=O)(=O)c1cccc(N(C)C)c1", "length_of_the_n_s_bond_angstrom": 1.635}
{"substituent": "methyl", "molecule": "CCNS(=O)(=O)c1cccc(N(C)C)c1", "length_of_the_n_s_bond_angstrom": 1.636}
{"substituent": "vinyl", "molecule": "C=CCNS(=O)(=O)c1cccc(N(C)C)c1", "length_of_the_n_s_bond_angstrom": 1.637}
{"substituent": "ethynyl", "molecule": "C#CCNS(=O)(=O)c1cccc(N(C)C)c1", "length_of_the_n_s_bond_angstrom": 1.642}
{"substituent": "hydroxy", "molecule": "CN(C)c1cccc(S(=O)(=O)NCO)c1", "length_of_the_n_s_bond_angstrom": 1.643}
{"substituent": "mercapto", "molecule": "CN(C)c1cccc(S(=O)(=O)NCS)c1", "length_of_the_n_s_bond_angstrom": 1.643}
{"substituent": "trifluoromethyl", "molecule": "CN(C)c1cccc(S(=O)(=O)NCC(F)(F)F)c1", "length_of_the_n_s_bond_angstrom": 1.644}
{"substituent": "acetyl", "molecule": "CC(=O)CNS(=O)(=O)c1cccc(N(C)C)c1", "length_of_the_n_s_bond_angstrom": 1.645}
{"substituent": "methylsulfonyl", "molecule": "CN(C)c1cccc(S(=O)(=O)NCS(C)(=O)=O)c1", "length_of_the_n_s_bond_angstrom": 1.645}
{"substituent": "carboxy", "molecule": "CN(C)c1cccc(S(=O)(=O)NCC(=O)O)c1", "length_of_the_n_s_bond_angstrom": 1.646}
{"substituent": "methoxycarbonyl", "molecule": "COC(=O)CNS(=O)(=O)c1cccc(N(C)C)c1", "length_of_the_n_s_bond_angstrom": 1.647}
{"substituent": "chloro", "molecule": "CN(C)c1cccc(S(=O)(=O)NCCl)c1", "length_of_the_n_s_bond_angstrom": 1.649}
{"substituent": "bromo", "molecule": "CN(C)c1cccc(S(=O)(=O)NCBr)c1", "length_of_the_n_s_bond_angstrom": 1.650}
{"substituent": "cyano", "molecule": "CN(C)c1cccc(S(=O)(=O)NCC#N)c1", "length_of_the_n_s_bond_angstrom": 1.651}
{"substituent": "carbamoyl", "molecule": "CN(C)c1cccc(S(=O)(=O)NCC(N)=O)c1", "length_of_the_n_s_bond_angstrom": 1.656}